## Bond dissociation enthalpies (computed, isolated molecules, 298.15 K, some bonds left out, machine-learned potential, ±3 kJ/mol)

### NNc1cc(C(F)F)cnc1C(O)N=Nc1cccnn1

| bond | radicals formed | bond dissociation enthalpy (kJ/mol) |
| --- | --- | --- |
| C-H | NNc1[c]c(C(F)F)cnc1C(O)N=Nc1cccnn1 + [H] | 478 |
| C-H | NNc1cc(C(F)F)cnc1C(O)N=Nc1[c]ccnn1 + [H] | 474 |
| O-H | NNc1cc(C(F)F)cnc1C([O])N=Nc1cccnn1 + [H] | 470 |
| C-H | NNc1cc(C(F)F)cnc1C(O)N=Nc1c[c]cnn1 + [H] | 469 |
| C-H | NNc1cc(C(F)F)[c]nc1C(O)N=Nc1cccnn1 + [H] | 460 |
| C-H | NNc1cc(C(F)F)cnc1C(O)N=Nc1cc[c]nn1 + [H] | 459 |
| C-F | NNc1cc([CH]F)cnc1C(O)N=Nc1cccnn1 + [F] | 456 |
| C-C | NNc1c[c]cnc1C(O)N=Nc1cccnn1 + F[CH]F | 442 |
| C-H | NNc1cc([C](F)F)cnc1C(O)N=Nc1cccnn1 + [H] | 393 |
| C-N | [NH]N + OC(N=Nc1cccnn1)c1[c]cc(C(F)F)cn1 | 369 |
| N-H | [NH]Nc1cc(C(F)F)cnc1C(O)N=Nc1cccnn1 + [H] | 327 |
| N-H | N[N]c1cc(C(F)F)cnc1C(O)N=Nc1cccnn1 + [H] | 327 |
| C-C | NNc1[c]ncc(C(F)F)c1 + O[CH]N=Nc1cccnn1 | 290 |
| C-O | NNc1cc(C(F)F)cnc1[CH]N=Nc1cccnn1 + [OH] | 289 |
| C-H | NNc1cc(C(F)F)cnc1[C](O)N=Nc1cccnn1 + [H] | 250 |
| N-N | [NH2] + [NH]c1cc(C(F)F)cnc1C(O)N=Nc1cccnn1 | 248 |
| C-N | NNc1cc(C(F)F)cnc1[CH]O + [N]=Nc1cccnn1 | 174 |

### NNc1cc(C=O)ccc1N

| bond | radicals formed | bond dissociation enthalpy (kJ/mol) |
| --- | --- | --- |
| C-H | NNc1[c]c(C=O)ccc1N + [H] | 478 |
| C-H | NNc1cc(C=O)[c]cc1N + [H] | 478 |
| C-H | NNc1cc(C=O)c[c]c1N + [H] | 475 |
| C-N | NNc1[c]ccc(C=O)c1 + [NH2] | 446 |
| C-C | NNc1c[c]ccc1N + [CH]=O | 427 |
| C-H | NNc1cc([C]=O)ccc1N + [H] | 381 |
| C-N | [NH]N + Nc1[c]cc(C=O)cc1 | 358 |
| N-H | [NH]c1ccc(C=O)cc1NN + [H] | 357 |
| N-H | [NH]Nc1cc(C=O)ccc1N + [H] | 335 |
| N-H | N[N]c1cc(C=O)ccc1N + [H] | 307 |
| N-N | [NH2] + [NH]c1cc(C=O)ccc1N | 206 |

### NNc1cc(CC(=O)c2nnc(Cl)c(C(N)=O)n2)nc(NN)c1

| bond | radicals formed | bond dissociation enthalpy (kJ/mol) |
| --- | --- | --- |
| N-H | [NH]C(=O)c1nc(C(=O)Cc2cc(NN)cc(NN)n2)nnc1Cl + [H] | 489 |
| C-H | NNc1[c]c(CC(=O)c2nnc(Cl)c(C(N)=O)n2)nc(NN)c1 + [H] | 483 |
| C-H | NNc1[c]c(NN)nc(CC(=O)c2nnc(Cl)c(C(N)=O)n2)c1 + [H] | 479 |
| C-N | NNc1cc(CC(=O)c2nnc(Cl)c([C]=O)n2)nc(NN)c1 + [NH2] | 412 |
| C-C | NNc1cc(C[C]=O)nc(NN)c1 + NC(=O)c1n[c]nnc1Cl | 405 |
| C-C | NNc1c[c]nc(NN)c1 + [CH2]C(=O)c1nnc(Cl)c(C(N)=O)n1 | 397 |
| C-C | NNc1cc(CC(=O)c2n[c]c(Cl)nn2)nc(NN)c1 + N[C]=O | 388 |
| C-Cl | NNc1cc(CC(=O)c2nn[c]c(C(N)=O)n2)nc(NN)c1 + [Cl] | 375 |
| C-N | [NH]N + NNc1c[c]cc(CC(=O)c2nnc(Cl)c(C(N)=O)n2)n1 | 365 |
| C-H | NNc1cc([CH]C(=O)c2nnc(Cl)c(C(N)=O)n2)nc(NN)c1 + [H] | 364 |
| C-N | NNc1c[c]nc(CC(=O)c2nnc(Cl)c(C(N)=O)n2)c1 + [NH]N | 361 |
| N-H | [NH]Nc1cc(CC(=O)c2nnc(Cl)c(C(N)=O)n2)nc(NN)c1 + [H] | 345 |
| N-H | [NH]Nc1cc(NN)cc(CC(=O)c2nnc(Cl)c(C(N)=O)n2)n1 + [H] | 336 |
| C-C | [CH2]c1cc(NN)cc(NN)n1 + NC(=O)c1nc([C]=O)nnc1Cl | 333 |
| N-H | N[N]c1cc(CC(=O)c2nnc(Cl)c(C(N)=O)n2)nc(NN)c1 + [H] | 331 |
| N-H | N[N]c1cc(NN)cc(CC(=O)c2nnc(Cl)c(C(N)=O)n2)n1 + [H] | 316 |
| N-N | [NH]c1cc(NN)cc(CC(=O)c2nnc(Cl)c(C(N)=O)n2)n1 + [NH2] | 259 |
| N-N | [NH2] + [NH]c1cc(CC(=O)c2nnc(Cl)c(C(N)=O)n2)nc(NN)c1 | 254 |

### NNc1cc(F)cnn1

| bond | radicals formed | bond dissociation enthalpy (kJ/mol) |
| --- | --- | --- |
| C-F | NNc1c[c]cnn1 + [F] | 521 |
| C-H | NNc1[c]c(F)cnn1 + [H] | 476 |
| C-H | NNc1cc(F)[c]nn1 + [H] | 461 |
| C-N | [NH]N + Fc1c[c]nnc1 | 364 |
| N-H | [NH]Nc1cc(F)cnn1 + [H] | 337 |
| N-H | N[N]c1cc(F)cnn1 + [H] | 312 |
| N-N | [NH2] + [NH]c1cc(F)cnn1 | 254 |